## Geometry and vibrations (computed, gas phase, Å, at the energy minimum)

### CN(C)C(=O)CS, C4H9NOS

16
C4H9NOS
C -0.967 -1.287 0.961
H -1.965 -1.713 0.972
C 1.523 -0.193 -0.105
C -0.963 -0.192 -0.085
O -2.024 0.322 -0.408
H 1.482 -1.144 0.412
S -0.565 -0.620 2.603
H -0.247 -2.079 0.772
H 2.220 -0.288 -0.937
N 0.227 0.185 -0.626
H 0.459 2.248 -0.979
H 1.906 0.557 0.589
H 0.987 1.175 -2.287
H -1.555 0.280 2.613
C 0.230 1.327 -1.520
H -0.748 1.422 -1.976

Harmonic vibrations (cm^-1): 70, 87, 95, 124, 187, 239, 254, 343, 421, 460, 571, 674, 750, 772, 832, 994, 1022, 1085, 1129, 1146, 1177, 1237, 1265, 1310, 1440, 1443, 1473, 1488, 1496, 1505, 1516, 1550, 1718, 2704, 3025, 3030, 3096, 3097, 3100, 3161, 3176, 3177
Zero-point energy: 82.1 kcal/mol
Entropy at 298.15 K (vibrations below 60 cm^-1 counted as 60): 392.7 J/(mol K)
Rotational constants (GHz): 3.385, 1.502, 1.190

### CN(C)C(=O)C[N+](=O)[O-], C4H8N2O3

17
C4H8N2O3
N 0.005 0.808 0.159
O 0.757 -3.046 -0.488
O -0.588 -1.737 -1.577
C -0.500 -1.527 0.736
H -1.372 -2.086 1.059
N -0.069 -2.150 -0.554
H -1.390 2.330 0.308
H 2.028 1.224 -0.005
O -2.072 0.232 0.879
H 0.316 -1.669 1.437
C -0.405 2.173 -0.114
H 1.666 -0.486 0.137
H 0.307 2.864 0.336
C 1.328 0.446 -0.305
C -0.932 -0.076 0.577
H -0.438 2.351 -1.190
H 1.357 0.350 -1.393

Harmonic vibrations (cm^-1): 40, 82, 89, 103, 159, 202, 246, 315, 394, 409, 451, 569, 607, 653, 755, 810, 942, 988, 1014, 1089, 1131, 1178, 1188, 1249, 1304, 1334, 1403, 1440, 1456, 1469, 1486, 1505, 1511, 1516, 1554, 1615, 1739, 3033, 3036, 3102, 3106, 3113, 3153, 3180, 3182
Zero-point energy: 84.2 kcal/mol
Entropy at 298.15 K (vibrations below 60 cm^-1 counted as 60): 409.3 J/(mol K)
Rotational constants (GHz): 2.788, 1.215, 1.019